## Bonds broken and formed, computed (isolated molecules, 298.15 K, bond dissociation enthalpies in kJ/mol, ±3 kJ/mol)

O=S(=O)(NCC(F)(F)F)c1cccc(Br)c1 + water (O) -> O=S(=O)(NCC(F)(F)F)c1cccc(O)c1 + hydrogen bromide (Br); broken C-Br in O=S(=O)(NCC(F)(F)F)c1cccc(Br)c1 341.9, O-H in water (O) 496.4; formed C-O in O=S(=O)(NCC(F)(F)F)c1cccc(O)c1 468.8, Br-H in hydrogen bromide (Br) 364.7; ΔH 838.3 - 833.5 = 4.8 kJ/mol

O=S(=O)(NCC1CC1)c1cccc(C2CC2)c1 + chlorine (ClCl) -> hydrogen chloride (Cl) + O=S(=O)(NCC1CC1)c1cccc(C2CC2Cl)c1; broken H-C in O=S(=O)(NCC1CC1)c1cccc(C2CC2)c1 449.5, Cl-Cl in chlorine (ClCl) 242.0; formed H-Cl in hydrogen chloride (Cl) 431.1, C-Cl in O=S(=O)(NCC1CC1)c1cccc(C2CC2Cl)c1 380.0; ΔH 691.5 - 811.1 = -119.6 kJ/mol